Calculated geometry and vibrations (isolated molecules, Å, at the energy minimum)

O=C[C@H]1c2ccccc2N[C@H]1C(=O)O[C@H]1C[C@H]2CCC[C@@H]2CN1, C18H22N2O3:

Frequencies (harmonic, cm-1): 16, 27, 36, 50, 81, 89, 94, 117, 145, 164, 174, 193, 231, 255, 264, 302, 329, 338, 355, 375, 424, 431, 488, 504, 514, 522, 522, 561, 576, 610, 632, 640, 687, 700, 735, 751, 773, 777, 793, 806, 833, 855, 871, 905, 906, 915, 917, 933, 953, 961, 986, 990, 992, 998, 1022, 1034, 1041, 1042, 1068, 1074, 1108, 1113, 1116, 1120, 1150, 1154, 1172, 1176, 1185, 1201, 1212, 1220, 1231, 1252, 1263, 1266, 1273, 1294, 1296, 1302, 1315, 1320, 1327, 1337, 1339, 1341, 1359, 1367, 1371, 1395, 1398, 1413, 1429, 1439, 1450, 1492, 1494, 1502, 1504, 1510, 1515, 1522, 1524, 1645, 1662, 1779, 1783, 2947, 2950, 2978, 2988, 2994, 3013, 3039, 3040, 3043, 3067, 3081, 3084, 3092, 3098, 3101, 3118, 3182, 3195, 3204, 3217, 3525, 3548
Zero-point energy: 239.5 kcal/mol
Entropy at 298.15 K (vibrations below 60 cm^-1 counted as 60): 601.8 J/(mol K)
Rotational constants (GHz): 0.647, 0.123, 0.114

45
O=C[C@H]1c2ccccc2N[C@H]1C(=O)O[C@H]1C[C@H]2CCC[C@@H]2CN1 C18H22N2O3
O 0.141 -0.669 3.029
C 0.551 0.443 2.811
C 2.004 0.787 2.584
C 3.016 -0.325 2.621
C 3.095 -1.470 3.396
C 4.209 -2.297 3.251
C 5.218 -1.969 2.349
C 5.147 -0.813 1.574
C 4.033 -0.001 1.726
N 3.771 1.228 1.086
C 2.338 1.458 1.222
C 1.586 0.842 0.045
O 2.122 0.387 -0.935
O 0.267 0.919 0.226
C -0.561 0.307 -0.789
C -1.949 0.202 -0.190
C -2.902 -0.286 -1.261
C -4.394 -0.335 -0.952
C -5.066 -0.326 -2.349
C -3.955 0.061 -3.358
C -2.845 0.624 -2.481
C -1.437 0.666 -3.026
N -0.538 1.144 -1.967
H -0.134 1.308 2.814
H 2.248 1.529 3.357
H 2.301 -1.727 4.081
H 4.286 -3.201 3.837
H 6.072 -2.624 2.243
H 5.931 -0.562 0.874
H 4.060 1.239 0.117
H 2.101 2.522 1.231
H -0.141 -0.690 -0.972
H -2.249 1.196 0.151
H -1.912 -0.462 0.675
H -2.584 -1.286 -1.588
H -4.678 -1.199 -0.353
H -4.673 0.559 -0.389
H -5.886 0.389 -2.379
H -5.488 -1.301 -2.590
H -3.589 -0.827 -3.878
H -4.303 0.763 -4.115
H -3.114 1.635 -2.155
H -1.347 1.351 -3.869
H -1.164 -0.339 -3.382
H 0.412 1.150 -2.319

O=C[C@H]1c2ccccc2N[C@H]1C(=O)O[C@H]1C[C@@H]2CCC[C@@H]2CN1, C18H22N2O3:

Frequencies (harmonic, cm-1): 17, 20, 49, 58, 78, 85, 95, 112, 116, 160, 169, 216, 230, 267, 301, 316, 321, 338, 370, 387, 423, 430, 454, 487, 492, 538, 561, 593, 601, 603, 649, 655, 663, 694, 726, 746, 764, 769, 791, 804, 814, 838, 866, 885, 888, 894, 908, 910, 911, 947, 953, 957, 991, 1001, 1006, 1018, 1041, 1053, 1060, 1068, 1089, 1099, 1102, 1115, 1150, 1154, 1171, 1182, 1187, 1201, 1224, 1231, 1236, 1252, 1259, 1275, 1275, 1292, 1296, 1308, 1309, 1322, 1325, 1334, 1337, 1345, 1357, 1363, 1367, 1387, 1402, 1416, 1424, 1441, 1451, 1485, 1495, 1502, 1505, 1516, 1516, 1524, 1527, 1645, 1656, 1772, 1779, 2917, 3002, 3040, 3044, 3048, 3056, 3065, 3068, 3079, 3084, 3087, 3088, 3098, 3101, 3116, 3122, 3178, 3186, 3199, 3210, 3548, 3566
Zero-point energy: 239.7 kcal/mol
Entropy at 298.15 K (vibrations below 60 cm^-1 counted as 60): 602.2 J/(mol K)
Rotational constants (GHz): 0.591, 0.144, 0.133

45
O=C[C@H]1c2ccccc2N[C@H]1C(=O)O[C@H]1C[C@@H]2CCC[C@@H]2CN1 C18H22N2O3
O 1.509 1.060 1.735
C 1.173 1.250 0.593
C 0.669 2.571 0.067
C 1.623 3.081 -0.988
C 3.000 3.218 -0.934
C 3.670 3.692 -2.062
C 2.955 4.012 -3.214
C 1.569 3.879 -3.269
C 0.913 3.406 -2.140
N -0.466 3.239 -1.961
C -0.678 2.496 -0.721
C -1.163 1.080 -1.013
O -1.331 0.646 -2.128
O -1.425 0.425 0.114
C -2.039 -0.929 -0.029
C -0.942 -1.951 -0.239
C -0.077 -2.170 1.004
C 0.662 -3.505 0.931
C -0.397 -4.556 1.323
C -1.454 -3.795 2.157
C -0.946 -2.347 2.255
C -2.029 -1.288 2.369
N -2.797 -1.216 1.126
H 1.283 0.459 -0.173
H 0.582 3.255 0.910
H 3.546 2.958 -0.037
H 4.744 3.805 -2.044
H 3.484 4.374 -4.084
H 1.021 4.139 -4.163
H -0.933 2.799 -2.743
H -1.463 2.958 -0.122
H -2.688 -0.862 -0.898
H -1.440 -2.883 -0.514
H -0.329 -1.653 -1.090
H 0.608 -1.331 1.133
H 1.475 -3.502 1.659
H 1.100 -3.693 -0.050
H -0.853 -4.990 0.434
H 0.051 -5.378 1.878
H -2.423 -3.808 1.658
H -1.592 -4.231 3.145
H -0.294 -2.254 3.127
H -1.565 -0.326 2.613
H -2.723 -1.539 3.172
H -3.587 -0.594 1.212